## Bonds broken and formed (calculated, gas phase, 298.15 K, bond dissociation enthalpies in kcal/mol, ±0.5 kcal/mol)

Nc1ccccc1N + S (hydrogen sulfide) -> Nc1ccc(S)cc1N + [H][H] (hydrogen); broken C-H in Nc1ccccc1N 113.2, S-H in S (hydrogen sulfide) 90.9; formed C-S in Nc1ccc(S)cc1N 88.1, H-H in [H][H] (hydrogen) 104.1; ΔH 204.1 - 192.2 = 11.9 kcal/mol

O=C(O)c1ccccc1Br + C (methane) -> CBr (bromomethane) + O=C(O)c1ccccc1 (benzoic acid); broken Br-C in O=C(O)c1ccccc1Br 77.3, C-H in C (methane) 104.7; formed Br-C in CBr (bromomethane) 70.2, C-H in O=C(O)c1ccccc1 (benzoic acid) 113.8; ΔH 182.0 - 184.0 = -2.0 kcal/mol

O=C(O)c1ccccc1CO + [H][H] (hydrogen) -> OCc1ccccc1 (benzyl alcohol) + O=CO (formic acid); broken C-C in O=C(O)c1ccccc1CO 107.4, H-H in [H][H] (hydrogen) 104.1; formed C-H in OCc1ccccc1 (benzyl alcohol) 112.6, C-H in O=CO (formic acid) 98.4; ΔH 211.5 - 211.0 = 0.5 kcal/mol

O=C(O)c1ccccc1Cl + [H][H] (hydrogen) -> Clc1ccccc1 (chlorobenzene) + O=CO (formic acid); broken C-C in O=C(O)c1ccccc1Cl 103.0, H-H in [H][H] (hydrogen) 104.1; formed C-H in Clc1ccccc1 (chlorobenzene) 114.5, C-H in O=CO (formic acid) 98.4; ΔH 207.1 - 212.9 = -5.8 kcal/mol

O=Cc1ccccc1-c1ccccc1 + S (hydrogen sulfide) -> Sc1ccccc1-c1ccccc1 + C=O (formaldehyde); broken C-C in O=Cc1ccccc1-c1ccccc1 96.9, S-H in S (hydrogen sulfide) 90.9; formed C-S in Sc1ccccc1-c1ccccc1 86.7, C-H in C=O (formaldehyde) 88.1; ΔH 187.8 - 174.8 = 13.0 kcal/mol